Tautomeric equilibria, calculated (isolated molecules, 298.15 K, from a machine-learned potential, ±0.4 kcal/mol)

tautomer A: tautomer B; ΔH (A to B) (kcal/mol); ΔG (A to B) (kcal/mol); B at equilibrium (%)
CNC(O)C(=N)CCO: CNC(=O)C(N)CCO; -23.5; -23.8; >99
CNC(O)C(N)=CCO: CNC(=O)C(N)CCO; -26.5; -26.5; >99
CN=C(O)C(N)CCO: CNC(=O)C(N)CCO; -14.4; -14.2; >99
CNC(O)=C(N)CCO: CNC(=O)C(N)CCO; -26.8; -26.4; >99
CNC(O)C(=N)CN: CNC(=O)C(N)CN; -23.3; -23.7; >99
CNC(O)=C(N)CN: CNC(=O)C(N)CN; -26.7; -26.8; >99
CNC(O)C(N)=CN: CNC(=O)C(N)CN; -24.6; -24.8; >99
CNC(O)C(N)C=N: CNC(=O)C(N)CN; -26.7; -27.0; >99